Computed conformers (isolated molecules, atoms numbered as in the SMILES, hydrogens last, machine-learned potential, ±0.1 kcal/mol)

CC(C)(C)[C@H]1CC[C@@H](S(C)(=O)=O)C1:

conformer,shape,energy above the lowest (kcal/mol)
1,C1-C2-C5-C6 64°; C7-C8-S9-C10 179°,0.00
2,C1-C2-C5-C6 -176°; C7-C8-S9-C10 -70°,0.14
3,C1-C2-C5-C6 63°; C7-C8-S9-C10 56°,1.06

OCC=C=CCCCO:

conformer,shape,energy above the lowest (kcal/mol)
1,H10-O1-C2-C3 55°; O1-C2-C3-C4 -3°; C4-C5-C6-C7 -115°; C5-C6-C7-C8 55°; C6-C7-C8-O9 54°; hydrogen bond O9-H···O1 2.01 Å,0.00
2,H10-O1-C2-C3 175°; O1-C2-C3-C4 -6°; C4-C5-C6-C7 -119°; C5-C6-C7-C8 65°; C6-C7-C8-O9 -76°; hydrogen bond O9-H···O1 1.99 Å,1.27
3,H10-O1-C2-C3 173°; O1-C2-C3-C4 85°; C4-C5-C6-C7 101°; C5-C6-C7-C8 -63°; C6-C7-C8-O9 -58°; hydrogen bond O9-H···O1 1.97 Å,1.30
4,H10-O1-C2-C3 58°; O1-C2-C3-C4 -120°; C4-C5-C6-C7 0°; C5-C6-C7-C8 179°; C6-C7-C8-O9 -63°,2.80
5,H10-O1-C2-C3 57°; O1-C2-C3-C4 -120°; C4-C5-C6-C7 -113°; C5-C6-C7-C8 -176°; C6-C7-C8-O9 64°,3.03

O=C[C@H]1C=CCC[C@H]1CCl:

conformer,shape,energy above the lowest (kcal/mol)
1,O1-C2-C3-C4 -113°; C7-C8-C9-Cl10 179°,0.00
2,O1-C2-C3-C4 117°; C7-C8-C9-Cl10 -67°,1.08
3,O1-C2-C3-C4 -145°; C7-C8-C9-Cl10 -58°,1.28
4,O1-C2-C3-C4 3°; C7-C8-C9-Cl10 -163°,2.02
5,O1-C2-C3-C4 -20°; C7-C8-C9-Cl10 51°,3.47

C=C[C@H](O)C(N)=O:

conformer,shape,energy above the lowest (kcal/mol)
1,C1-C2-C3-O4 -128°; C2-C3-O4-H12 -133°; C2-C3-C5-N6 -50°; C3-C5-N6-H13 13°; hydrogen bond O4-H···O7 1.97 Å,0.00
2,C1-C2-C3-O4 5°; C2-C3-O4-H12 -116°; C2-C3-C5-N6 -64°; C3-C5-N6-H13 180°; hydrogen bond O4-H···O7 1.96 Å,1.29
3,C1-C2-C3-O4 3°; C2-C3-O4-H12 56°; C2-C3-C5-N6 116°; C3-C5-N6-H13 180°,1.38
4,C1-C2-C3-O4 -15°; C2-C3-O4-H12 -37°; C2-C3-C5-N6 133°; C3-C5-N6-H13 173°,1.53
5,C1-C2-C3-O4 -121°; C2-C3-O4-H12 48°; C2-C3-C5-N6 107°; C3-C5-N6-H13 11°,1.95

CC(C)C/C=C/C(=O)CCc1ccccc1:

conformer,shape,energy above the lowest (kcal/mol)
1,C1-C2-C4-C5 173°; C2-C4-C5-C6 118°; C5-C6-C7-O8 4°; C6-C7-C9-C10 -106°; C7-C9-C10-C11 63°,0.00
2,C1-C2-C4-C5 -64°; C2-C4-C5-C6 115°; C5-C6-C7-O8 -8°; C6-C7-C9-C10 -119°; C7-C9-C10-C11 63°,0.02
3,C1-C2-C4-C5 -175°; C2-C4-C5-C6 -122°; C5-C6-C7-O8 177°; C6-C7-C9-C10 -161°; C7-C9-C10-C11 74°,0.03
4,C1-C2-C4-C5 175°; C2-C4-C5-C6 121°; C5-C6-C7-O8 180°; C6-C7-C9-C10 -179°; C7-C9-C10-C11 -180°,0.04
5,C1-C2-C4-C5 -174°; C2-C4-C5-C6 -120°; C5-C6-C7-O8 0°; C6-C7-C9-C10 -179°; C7-C9-C10-C11 -180°,0.28

CC(C)C/C=C\C(=O)CCc1ccccc1:

conformer,shape,energy above the lowest (kcal/mol)
1,C1-C2-C4-C5 66°; C2-C4-C5-C6 -108°; C5-C6-C7-O8 12°; C6-C7-C9-C10 178°; C7-C9-C10-C11 179°,0.00
2,C1-C2-C4-C5 175°; C2-C4-C5-C6 -90°; C5-C6-C7-O8 18°; C6-C7-C9-C10 177°; C7-C9-C10-C11 -179°,0.01
3,C1-C2-C4-C5 -64°; C2-C4-C5-C6 123°; C5-C6-C7-O8 -126°; C6-C7-C9-C10 -154°; C7-C9-C10-C11 74°,0.13
4,C1-C2-C4-C5 176°; C2-C4-C5-C6 -93°; C5-C6-C7-O8 27°; C6-C7-C9-C10 63°; C7-C9-C10-C11 59°,0.62
5,C1-C2-C4-C5 67°; C2-C4-C5-C6 -116°; C5-C6-C7-O8 -16°; C6-C7-C9-C10 102°; C7-C9-C10-C11 -63°,0.73